# Computed enthalpies of isomers (isolated molecules, 298.15 K)

## C7H14BClN2O5 (±1.1 kJ/mol)

isomer: relative enthalpy (kJ/mol)
CN[C@H](B(O)O)C(=O)[C@]1(Cl)CN[C@H](OC)O1: 0
CN[C@H](B(O)O)C(=O)[C@]1(Cl)CN[C@@H](OC)O1: 7
CN[C@H](B(O)O)C(=O)[C@@]1(Cl)CN[C@@H](OC)O1: 10
CN[C@H](B(O)O)C(=O)[C@@]1(Cl)CN[C@H](OC)O1: 23

## C9H17NO (±0.9 kJ/mol)

CC(C)C/C(=N\O)C1CCC1: 0
CC(C)C/C(=N/O)C1CCC1: 2

## C14H21N5O3 (±1.3 kJ/mol)

O=C[C@H]1CN[C@@H](CCO)CC[C@H]1NC(=O)Nc1ccnnc1: 0
O=C[C@H]1CN[C@H](CCO)CC[C@H]1NC(=O)Nc1ccnnc1: 1
O=C[C@H]1CN[C@@H](CCO)CC[C@@H]1NC(=O)Nc1ccnnc1: 4
O=C[C@H]1CN[C@H](CCO)CC[C@@H]1NC(=O)Nc1ccnnc1: 18

## C17H16O (±3 kJ/mol)

COc1ccc(/C=C/C=C/c2ccccc2)cc1: 0
Cc1ccc(/C=C/c2cccc([C@H]3CO3)c2)cc1: 27
C(=C/[C@H]1C[C@@H]1c1ccccc1)/Oc1ccccc1: 57
COc1ccc(C=C=CCc2ccccc2)cc1: 77
COc1ccc(C2=C[C@H]2c2ccc(C)cc2)cc1: 131

## C6H12N2O2 (±0.8 kJ/mol)

NC[C@H]1CCC[C@H]1[N+](=O)[O-]: 0
NC[C@H]1CCC[C@@H]1[N+](=O)[O-]: 2

## C8H8O3 (±0.9 kJ/mol)

CC(=O)/C=C(\O)c1ccco1: 0
CC(=O)/C=C(/O)c1ccco1: 47

## C8H4N4 (±2 kJ/mol)

N#Cc1ncc2cnccc2n1: 0
N#Cc1ccnc2cnncc12: 81

## C6H11O5P (±0.9 kJ/mol)

COP(=O)(OC)O/C=C\CC=O: 0
COP(=O)(OC)O/C=C/CC=O: 4